# Vibrations, computed (gas phase, harmonic)

## CSCC(=O)/C=C\c1ccc(N)cc1, C11H13NOS

Vibrational wavenumbers, cm⁻¹: 30, 42, 48, 78, 100, 136, 161, 178, 196, 255, 288, 301, 346, 370, 412, 419, 469, 504, 516, 597, 631, 646, 688, 728, 740, 751, 767, 795, 832, 843, 844, 877, 903, 960, 978, 986, 988, 1016, 1032, 1091, 1124, 1147, 1185, 1202, 1229, 1245, 1288, 1314, 1334, 1358, 1362, 1424, 1452, 1468, 1472, 1490, 1557, 1621, 1656, 1666, 1674, 1725, 3047, 3075, 3139, 3147, 3150, 3152, 3170, 3172, 3182, 3186, 3188, 3573, 3678
Zero-point energy: 570.6 kJ/mol
Entropy at 298.15 K (vibrations below 60 cm^-1 counted as 60): 504.0 J/(mol K)
Rotational constants (GHz): 1.186, 0.300, 0.287

## CCOc1cncnc1CN, C7H11N3O

Vibrational wavenumbers, cm⁻¹: 28, 68, 111, 125, 148, 208, 223, 254, 294, 333, 349, 455, 506, 574, 616, 635, 743, 784, 838, 856, 904, 920, 943, 950, 977, 1086, 1126, 1146, 1160, 1189, 1190, 1199, 1238, 1291, 1315, 1333, 1384, 1397, 1407, 1433, 1442, 1470, 1494, 1500, 1510, 1531, 1605, 1622, 1680, 3019, 3048, 3055, 3064, 3083, 3136, 3143, 3195, 3200, 3505, 3578
Zero-point energy: 482.2 kJ/mol
Entropy at 298.15 K (vibrations below 60 cm^-1 counted as 60): 433.1 J/(mol K)
Rotational constants (GHz): 1.523, 0.845, 0.550